## Computed bonds broken and formed (isolated molecules, 298.15 K, bond dissociation enthalpies in kcal/mol, ±0.6 kcal/mol)

CC(=O)Nc1ccnc(C#N)n1 + hydrogen fluoride (F) → CC(=O)NF + N#Cc1ncccn1
Broken: N-C in CC(=O)Nc1ccnc(C#N)n1 113.4, F-H in hydrogen fluoride (F) 136.3
Formed: N-F in CC(=O)NF 71.9, C-H in N#Cc1ncccn1 108.0
ΔH = 249.7 - 179.9 = 69.8 kcal/mol

CC(=O)Nc1ccnc(C(C)(C)C)n1 + hydrogen chloride (Cl) → chloromethane (CCl) + CC(=O)Nc1ccnc(C(C)C)n1
Broken: C-C in CC(=O)Nc1ccnc(C(C)(C)C)n1 75.8, Cl-H in hydrogen chloride (Cl) 103.0
Formed: C-Cl in chloromethane (CCl) 83.6, C-H in CC(=O)Nc1ccnc(C(C)C)n1 86.3
ΔH = 178.8 - 169.9 = 8.9 kcal/mol

CC(=O)Nc1ccnc(C(C)C)n1 + chloromethane (CCl) → methane (C) + CC(=O)Nc1nc(C(C)C)ncc1Cl
Broken: H-C in CC(=O)Nc1ccnc(C(C)C)n1 115.4, C-Cl in chloromethane (CCl) 83.6
Formed: H-C in methane (C) 104.7, C-Cl in CC(=O)Nc1nc(C(C)C)ncc1Cl 95.4
ΔH = 199.0 - 200.1 = -1.1 kcal/mol

CC(=O)Nc1ccnc(C(F)(F)F)n1 + hydrogen ([H][H]) → FC(F)(F)c1ncccn1 + acetamide (CC(N)=O)
Broken: C-N in CC(=O)Nc1ccnc(C(F)(F)F)n1 113.3, H-H in hydrogen ([H][H]) 104.1
Formed: C-H in FC(F)(F)c1ncccn1 107.8, N-H in acetamide (CC(N)=O) 111.6
ΔH = 217.4 - 219.4 = -2.0 kcal/mol